# Computed heats of reaction (isolated molecules, 298.15 K, ±0.4 to 1 kcal/mol)

{"reaction": "NN1CCOC(Cc2ccccc2)C1 + C -> CC1CN(N)CCO1 + Cc1ccccc1", "type": "exchange of groups with methane", "delta_h_kcal_per_mol": 3.0, "delta_g_kcal_per_mol": 0.0}
{"reaction": "NN1CCOC(Cc2ccccc2)C1 + ClCl -> NN1CCOC(Cc2ccccc2)C1Cl + Cl", "type": "chlorination of a saturated carbon", "delta_h_kcal_per_mol": -34.9, "delta_g_kcal_per_mol": -33.9}
{"reaction": "NN1CCOC(Cc2ccccc2)C1 + ClCl -> NN1CCOC(Cc2ccc(Cl)cc2)C1 + Cl", "type": "chlorination of the aromatic ring", "delta_h_kcal_per_mol": -25.6, "delta_g_kcal_per_mol": -24.8}
{"reaction": "NN1CCOC(Cc2ccccc2)C1 + ClCl -> NN1CC(Cc2ccccc2)OCC1Cl + Cl", "type": "chlorination of a saturated carbon", "delta_h_kcal_per_mol": -34.6, "delta_g_kcal_per_mol": -33.8}
{"reaction": "OCC(O)Cc1ccc(Cl)cc1 -> OCC=Cc1ccc(Cl)cc1 + O", "type": "loss of water", "delta_h_kcal_per_mol": 10.9, "delta_g_kcal_per_mol": -1.0}
{"reaction": "OCC(O)Cc1ccc(Cl)cc1 + C -> CCc1ccc(Cl)cc1 + OCCO", "type": "exchange of groups with methane", "delta_h_kcal_per_mol": 7.8, "delta_g_kcal_per_mol": 5.0}
{"reaction": "OCC(O)Cc1ccc(Cl)cc1 -> OC=CCc1ccc(Cl)cc1 + O", "type": "loss of water", "delta_h_kcal_per_mol": 9.6, "delta_g_kcal_per_mol": -1.9}
{"reaction": "OCC(O)Cc1ccc(Cl)cc1 -> O=C(CO)Cc1ccc(Cl)cc1 + [H][H]", "type": "loss of hydrogen from the alcohol", "delta_h_kcal_per_mol": 15.7, "delta_g_kcal_per_mol": 6.7}
{"reaction": "C=CCC=NCC(F)(F)F + C=CC=C -> FC(F)(F)CN=CCC1CC=CCC1", "type": "Diels-Alder reaction with 1,3-butadiene", "delta_h_kcal_per_mol": -40.6, "delta_g_kcal_per_mol": -25.2}
{"reaction": "C=CCC=NCC(F)(F)F + Br -> FC(F)(F)CN=CCCCBr", "type": "addition of hydrogen bromide to the C=C bond", "delta_h_kcal_per_mol": -18.6, "delta_g_kcal_per_mol": -7.0}
{"reaction": "C=CCC=NCC(F)(F)F + O -> CC(O)CC=NCC(F)(F)F", "type": "addition of water to the C=C bond", "delta_h_kcal_per_mol": -15.6, "delta_g_kcal_per_mol": -3.7}
{"reaction": "C=CCC=NCC(F)(F)F + ClCl -> C=CC(Cl)C=NCC(F)(F)F + Cl", "type": "chlorination of a saturated carbon", "delta_h_kcal_per_mol": -28.0, "delta_g_kcal_per_mol": -27.2}
{"reaction": "O=C(O)c1ccc2ccc(C3CC3)nc2c1 + CN -> CNC(=O)c1ccc2ccc(C3CC3)nc2c1 + O", "type": "condensation of the acid with methylamine", "delta_h_kcal_per_mol": -6.1, "delta_g_kcal_per_mol": -5.5}
{"reaction": "O=C(O)c1ccc2ccc(C3CC3)nc2c1 + ClCl -> O=C(O)c1ccc2ccc(C3CC3Cl)nc2c1 + Cl", "type": "chlorination of a saturated carbon", "delta_h_kcal_per_mol": -28.2, "delta_g_kcal_per_mol": -27.5}
{"reaction": "O=C(O)c1ccc2ccc(C3CC3)nc2c1 + O[N+](=O)[O-] -> O=C(O)c1ccc2ccc(C3CC3)nc2c1[N+](=O)[O-] + O", "type": "nitration of the aromatic ring with nitric acid", "delta_h_kcal_per_mol": -19.3, "delta_g_kcal_per_mol": -17.5}
{"reaction": "O=C(O)c1ccc2ccc(C3CC3)nc2c1 + O[N+](=O)[O-] -> O=C(O)c1ccc2c([N+](=O)[O-])cc(C3CC3)nc2c1 + O", "type": "nitration of the aromatic ring with nitric acid", "delta_h_kcal_per_mol": -24.8, "delta_g_kcal_per_mol": -23.4}
{"reaction": "CNC12CCCC1(S(N)(=O)=O)CC2 + [H][H] -> CNC1CCCC(S(N)(=O)=O)CC1", "type": "opening of the four-membered ring with hydrogen", "delta_h_kcal_per_mol": -22.2, "delta_g_kcal_per_mol": -15.1}
{"reaction": "CNC12CCCC1(S(N)(=O)=O)CC2 + ClCl -> CNC12CCCC1(S(N)(=O)=O)CC2Cl + Cl", "type": "chlorination of a saturated carbon", "delta_h_kcal_per_mol": -30.0, "delta_g_kcal_per_mol": -29.2}
{"reaction": "CNC12CCCC1(S(N)(=O)=O)CC2 + ClCl -> CNC12CCCC1(S(N)(=O)=O)C(Cl)C2 + Cl", "type": "chlorination of a saturated carbon", "delta_h_kcal_per_mol": -29.0, "delta_g_kcal_per_mol": -28.5}
{"reaction": "CNC12CCCC1(S(N)(=O)=O)CC2 + [H][H] -> CCC1(S(N)(=O)=O)CCCC1NC", "type": "opening of the four-membered ring with hydrogen", "delta_h_kcal_per_mol": -24.1, "delta_g_kcal_per_mol": -17.3}
{"reaction": "CC(C)C(O)Cl -> CC(C)=CCl + O", "type": "loss of water", "delta_h_kcal_per_mol": 11.5, "delta_g_kcal_per_mol": -0.3}
{"reaction": "CC(C)C(O)Cl + O -> CC(C)C(O)O + Cl", "type": "exchange of chlorine for hydroxyl", "delta_h_kcal_per_mol": 0.4, "delta_g_kcal_per_mol": 0.9}
{"reaction": "CC(C)C(O)Cl -> CC(C)C(=O)Cl + [H][H]", "type": "loss of hydrogen from the alcohol", "delta_h_kcal_per_mol": 11.0, "delta_g_kcal_per_mol": 2.0}
{"reaction": "CC(C)C(O)Cl + ClCl -> CC(C)C(O)(Cl)Cl + Cl", "type": "chlorination of a saturated carbon", "delta_h_kcal_per_mol": -29.6, "delta_g_kcal_per_mol": -28.7}